Computed enthalpies of homolysis (isolated molecules, 298.15 K, machine-learned potential, ±0.6 kcal/mol)

CC(=O)Oc1cccc(C(C)C)n1:

bond: radicals formed, enthalpy of homolysis (kcal/mol)
- C-C: C[CH]c1cccc(OC(C)=O)n1 + [CH3], 77.1
- C-O: C[C]=O + CC(C)c1cccc([O])n1, 80.2
- C-H: C[C](C)c1cccc(OC(C)=O)n1 + [H], 86.3
- C-C: [CH3] + CC(C)c1cccc(O[C]=O)n1, 92.1
- C-O: CC([O])=O + CC(C)c1ccc[c]n1, 98.3
- C-H: [CH2]C(=O)Oc1cccc(C(C)C)n1 + [H], 98.8
- C-C: CC(=O)Oc1ccc[c]n1 + C[CH]C, 99.4
- C-H: [CH2]C(C)c1cccc(OC(C)=O)n1 + [H], 102.4
- C-H: CC(=O)Oc1c[c]cc(C(C)C)n1 + [H], 112.4
- C-H: CC(=O)Oc1cc[c]c(C(C)C)n1 + [H], 113.9
- C-H: CC(=O)Oc1[c]ccc(C(C)C)n1 + [H], 114.9

CC(=O)Oc1cccc(C=O)n1:

- C-O: C[C]=O + [O]c1cccc(C=O)n1, 81.3
- C-C: [CH3] + O=[C]Oc1cccc(C=O)n1, 92.9
- C-H: CC(=O)Oc1cccc([C]=O)n1 + [H], 93.4
- C-C: CC(=O)Oc1ccc[c]n1 + [CH]=O, 94.6
- C-H: [CH2]C(=O)Oc1cccc(C=O)n1 + [H], 98.5
- C-O: CC([O])=O + O=Cc1ccc[c]n1, 98.7
- C-H: CC(=O)Oc1c[c]cc(C=O)n1 + [H], 112.9
- C-H: CC(=O)Oc1[c]ccc(C=O)n1 + [H], 114.9
- C-H: CC(=O)Oc1cc[c]c(C=O)n1 + [H], 116.1